Distorted molecules, computed positions (bohr) and forces (hartree/bohr, ±0.00018). Atoms in the order of the SMILES, hydrogens last

**CC(C)/C=C\C=C/c1ccco1**

Energy above the relaxed shape: 0.0104 hartree

C1: at (0.613, 0.824, -6.976); force (0.0269, -0.0049, 0.0195)
C2: at (-0.218, 2.147, -4.542); force (-0.0127, -0.0075, -0.0037)
C3: at (-2.111, 4.219, -5.143); force (0.0183, 0.0240, -0.0239)
C4: at (-1.455, 0.265, -2.817); force (0.0215, 0.0002, 0.0346)
C5: at (-0.751, -0.355, -0.399); force (0.0048, 0.0174, -0.0390)
C6: at (1.412, 0.640, 0.895); force (0.0073, 0.0131, 0.0092)
C7: at (2.215, 0.104, 3.282); force (0.0255, 0.0204, -0.0091)
C8: at (1.244, -1.648, 5.078); force (-0.0025, -0.0053, 0.0194)
C9: at (2.068, -2.219, 7.500); force (-0.0017, 0.0159, -0.0296)
C10: at (0.349, -4.030, 8.407); force (0.0131, -0.0173, 0.0465)
C11: at (-1.351, -4.510, 6.610); force (-0.0065, 0.0114, -0.0179)
O12: at (-0.883, -3.009, 4.561); force (0.0017, -0.0051, -0.0041)
H13: at (1.509, 2.152, -8.254); force (0.0019, 0.0016, -0.0027)
H14: at (-0.947, -0.025, -7.906); force (-0.0164, -0.0080, -0.0092)
H15: at (1.988, -0.698, -6.489); force (-0.0090, 0.0110, -0.0064)
H16: at (1.415, 3.017, -3.662); force (0.0029, -0.0015, 0.0031)
H17: at (-2.701, 5.288, -3.508); force (0.0000, 0.0016, 0.0053)
H18: at (-3.759, 3.487, -6.065); force (-0.0112, -0.0078, -0.0031)
H19: at (-1.255, 5.573, -6.566); force (-0.0081, -0.0120, 0.0174)
H20: at (-3.090, -0.732, -3.457); force (-0.0097, -0.0012, -0.0113)
H21: at (-1.874, -1.699, 0.506); force (-0.0136, -0.0187, 0.0153)
H22: at (2.461, 2.131, -0.083); force (-0.0020, -0.0078, 0.0035)
H23: at (3.953, 1.160, 3.938); force (-0.0234, -0.0152, -0.0061)
H24: at (3.663, -1.295, 8.358); force (-0.0005, -0.0047, 0.0042)
H25: at (0.431, -4.925, 10.273); force (-0.0022, 0.0044, -0.0119)
H26: at (-2.974, -5.694, 6.479); force (-0.0044, -0.0042, 0.0001)

Bond to hydrogen, length, relaxed length, force on H away from its neighbour:
C1–H13 2.049 2.061 0.0036
C1–H14 2.005 2.061 0.0204
C1–H15 2.108 2.058 -0.0153
C2–H16 2.049 2.061 0.0030
C3–H17 2.041 2.059 0.0051
C3–H18 2.025 2.063 0.0133
C3–H19 2.143 2.059 -0.0224
C4–H20 2.019 2.054 0.0120
C5–H21 1.971 2.039 0.0275
C6–H22 2.069 2.043 -0.0083
C7–H23 2.137 2.046 -0.0284
C9–H24 2.033 2.033 -0.0008
C10–H25 2.071 2.031 -0.0127
C11–H26 2.013 2.029 0.0060

**O=C[C@H](/C=C\CF)c1ccncc1**

Energy above the relaxed shape: 0.0116 hartree

O1: at (-5.234, 3.109, -1.269); force (0.0143, -0.0035, 0.0289)
C2: at (-3.647, 2.811, 0.402); force (-0.0065, 0.0025, -0.0467)
C3: at (-1.014, 1.755, -0.223); force (0.0029, 0.0000, 0.0631)
C4: at (-0.519, 1.282, -2.898); force (0.0142, 0.0146, -0.0119)
C5: at (1.657, 1.724, -4.142); force (-0.0286, -0.0131, -0.0025)
C6: at (4.130, 2.617, -3.261); force (0.0238, -0.0013, -0.0107)
F7: at (4.238, 2.874, -0.670); force (0.0044, 0.0004, 0.0022)
C8: at (-0.762, -0.745, 1.337); force (-0.0168, 0.0192, -0.0251)
C9: at (1.211, -1.151, 2.967); force (0.0182, 0.0012, 0.0161)
C10: at (1.336, -3.452, 4.237); force (0.0157, 0.0035, 0.0153)
N11: at (-0.357, -5.285, 3.985); force (0.0148, -0.0033, 0.0148)
C12: at (-2.247, -4.815, 2.470); force (-0.0299, -0.0022, -0.0309)
C13: at (-2.582, -2.633, 1.025); force (0.0213, 0.0039, 0.0195)
H14: at (-3.998, 3.384, 2.370); force (0.0000, -0.0032, -0.0002)
H15: at (0.305, 3.119, 0.713); force (-0.0073, -0.0110, -0.0127)
H16: at (-2.176, 0.657, -3.890); force (-0.0003, -0.0036, -0.0091)
H17: at (1.590, 1.309, -6.135); force (0.0038, -0.0003, -0.0052)
H18: at (4.561, 4.477, -4.119); force (-0.0008, -0.0079, 0.0053)
H19: at (5.670, 1.261, -3.886); force (-0.0172, 0.0146, 0.0095)
H20: at (2.653, 0.287, 3.355); force (-0.0075, -0.0064, -0.0056)
H21: at (2.856, -3.816, 5.623); force (-0.0083, 0.0031, -0.0115)
H22: at (-3.615, -6.306, 2.232); force (-0.0032, -0.0042, 0.0029)
H23: at (-4.177, -2.332, -0.174); force (-0.0075, -0.0030, -0.0055)

Bond to hydrogen, length, relaxed length, force on H away from its neighbour:
C2–H14 2.080 2.087 -0.0011
C3–H15 2.116 2.056 -0.0173
C4–H16 2.030 2.043 0.0058
C5–H17 2.037 2.050 0.0050
C6–H18 2.093 2.063 -0.0094
C6–H19 2.145 2.061 -0.0243
C9–H20 2.073 2.041 -0.0107
C10–H21 2.089 2.047 -0.0142
C12–H22 2.037 2.047 0.0049
C13–H23 2.018 2.045 0.0087

**CC(=O)O/C=C(/C)O**

Energy above the relaxed shape: 0.0112 hartree

C1: at (-2.951, -2.997, -4.023); force (0.0229, -0.0046, -0.0097)
C2: at (-2.754, -0.881, -2.212); force (-0.0343, 0.0320, 0.0334)
O3: at (-4.492, 0.591, -1.710); force (0.0379, -0.0259, -0.0130)
O4: at (-0.500, -0.836, -0.933); force (-0.0131, -0.0334, -0.0413)
C5: at (-0.083, 0.980, 0.772); force (-0.0515, 0.0447, 0.0160)
C6: at (2.075, 1.009, 1.958); force (0.0348, 0.0215, 0.0255)
C7: at (2.844, 2.963, 3.889); force (-0.0087, -0.0323, 0.0203)
O8: at (3.951, -0.656, 1.497); force (-0.0023, -0.0314, -0.0256)
H9: at (-1.407, -2.870, -5.414); force (-0.0061, 0.0009, 0.0036)
H10: at (-2.665, -4.806, -3.072); force (-0.0045, 0.0028, 0.0009)
H11: at (-4.739, -2.883, -4.970); force (-0.0067, -0.0024, -0.0021)
H12: at (-1.676, 2.322, 1.136); force (0.0211, -0.0155, -0.0043)
H13: at (3.292, 1.952, 5.732); force (-0.0045, 0.0129, -0.0222)
H14: at (4.512, 3.967, 3.316); force (0.0059, 0.0047, -0.0044)
H15: at (1.283, 4.230, 4.237); force (-0.0014, 0.0054, 0.0003)
H16: at (3.344, -1.869, 0.180); force (0.0106, 0.0206, 0.0225)

Bond to hydrogen, length, relaxed length, force on H away from its neighbour:
C1–H9 2.082 2.055 -0.0069
C1–H10 2.064 2.055 -0.0027
C1–H11 2.027 2.048 0.0068
C5–H12 2.114 2.030 -0.0265
C7–H13 2.149 2.058 -0.0260
C7–H14 2.029 2.058 0.0084
C7–H15 2.040 2.052 0.0045
O8–H16 1.891 1.819 -0.0323